**Geometry, computed (gas phase, Å, at the energy minimum)**

17
C5H9N2P
N 0.410 -4.111 -0.457
H 0.309 2.168 -2.033
C -0.099 -0.668 0.389
C 0.638 -3.063 -0.026
H -1.081 1.811 1.788
H -0.877 3.002 0.505
C 0.177 1.137 -1.708
P 0.478 1.037 0.098
H 0.902 0.520 -2.237
H 1.970 -1.437 0.355
H 0.832 -0.719 2.213
N 0.215 -1.318 1.671
H -1.068 -0.959 -0.002
H -0.830 0.811 -1.970
C 0.937 -1.737 0.465
C -0.997 1.939 0.710
H -1.915 1.588 0.237

Structure: CP(C)[C@@H]1N[C@H]1C#N